**Computed vibrations of N#Cc1nnc(OCCO)nc1/C(=C/CCc1cc[nH]c1)C(N)=O, C15H16N6O3 (gas phase, harmonic)**

Vibrational wavenumbers, cm⁻¹: 17, 21, 32, 34, 42, 49, 63, 92, 93, 109, 113, 130, 151, 158, 231, 242, 255, 276, 305, 314, 323, 341, 361, 375, 398, 413, 431, 458, 471, 472, 515, 524, 542, 568, 635, 638, 648, 668, 670, 705, 717, 723, 740, 744, 783, 793, 803, 833, 858, 867, 899, 904, 923, 935, 975, 1003, 1028, 1041, 1080, 1083, 1089, 1093, 1103, 1129, 1136, 1142, 1158, 1190, 1241, 1248, 1276, 1288, 1293, 1302, 1324, 1328, 1336, 1373, 1378, 1393, 1405, 1426, 1429, 1454, 1472, 1477, 1485, 1496, 1510, 1512, 1526, 1540, 1568, 1618, 1624, 1666, 1748, 2287, 3009, 3044, 3057, 3086, 3096, 3104, 3135, 3148, 3153, 3242, 3259, 3272, 3559, 3700, 3714, 3806
Zero-point energy: 194.5 kcal/mol
Entropy at 298.15 K (vibrations below 60 cm^-1 counted as 60): 667.8 J/(mol K)
Rotational constants (GHz): 0.660, 0.093, 0.086